## Calculated geometry (gas phase, Å, at the energy minimum)

22
C7H11NO3
H 0.2044 0.4817 -2.4070
H 1.2978 -0.5055 -0.1674
C 1.4347 2.8941 1.5470
C 0.2540 -0.2036 -0.2584
H 0.9876 3.5890 0.8495
C -1.1736 -3.4180 -1.1791
H -0.8785 -4.0423 -2.0168
O -0.3955 2.9287 -1.0593
N 0.0100 0.6359 -1.4322
H -1.0558 0.9495 1.1192
H -0.5280 -1.8736 0.8316
C -0.6603 -1.3905 -0.1456
C 0.9700 1.5074 1.5495
C -0.0939 1.0342 0.6116
H -1.0596 -3.9835 -0.2497
H -1.7048 -1.0642 -0.2313
H 1.8672 3.3047 2.4496
H -2.2239 -3.1344 -1.2923
O -0.3384 -2.2819 -1.1861
O 2.2110 1.8521 0.9362
H 1.0797 0.9335 2.4642
C -0.2042 1.7867 -0.7332
SMILES: COC[C@H]1NC(=O)[C@@H]1[C@@H]1CO1